# Bond strengths, computed (isolated molecules, 298.15 K, some bonds left out, machine-learned potential, ±0.03 eV)

## COC(=O)CNc1cccc(SC)c1

{"bond": "C-H", "radicals_formed": "COC(=O)CNc1[c]ccc(SC)c1 + [H] (hydrogen atom)", "bond_dissociation_enthalpy_ev": 4.922}
{"bond": "C-H", "radicals_formed": "COC(=O)CNc1cc[c]c(SC)c1 + [H] (hydrogen atom)", "bond_dissociation_enthalpy_ev": 4.918}
{"bond": "C-H", "radicals_formed": "COC(=O)CNc1c[c]cc(SC)c1 + [H] (hydrogen atom)", "bond_dissociation_enthalpy_ev": 4.871}
{"bond": "C-H", "radicals_formed": "COC(=O)CNc1[c]c(SC)ccc1 + [H] (hydrogen atom)", "bond_dissociation_enthalpy_ev": 4.869}
{"bond": "C-O", "radicals_formed": "C[O] (methoxy radical) + CSc1cccc(NC[C]=O)c1", "bond_dissociation_enthalpy_ev": 4.414}
{"bond": "C-N", "radicals_formed": "COC(=O)C[NH] + CSc1c[c]ccc1", "bond_dissociation_enthalpy_ev": 4.375}
{"bond": "C-H", "radicals_formed": "[CH2]OC(=O)CNc1cccc(SC)c1 + [H] (hydrogen atom)", "bond_dissociation_enthalpy_ev": 4.328}
{"bond": "C-H", "radicals_formed": "[CH2]Sc1cccc(NCC(=O)OC)c1 + [H] (hydrogen atom)", "bond_dissociation_enthalpy_ev": 4.063}
{"bond": "N-H", "radicals_formed": "COC(=O)C[N]c1cccc(SC)c1 + [H] (hydrogen atom)", "bond_dissociation_enthalpy_ev": 3.974}
{"bond": "C-O", "radicals_formed": "[CH3] (methyl radical) + CSc1cccc(NCC([O])=O)c1", "bond_dissociation_enthalpy_ev": 3.912}
{"bond": "C-S", "radicals_formed": "COC(=O)CNc1c[c]ccc1 + C[S]", "bond_dissociation_enthalpy_ev": 3.742}
{"bond": "C-C", "radicals_formed": "CO[C]=O + [CH2]Nc1cccc(SC)c1", "bond_dissociation_enthalpy_ev": 3.680}
{"bond": "C-H", "radicals_formed": "COC(=O)[CH]Nc1cccc(SC)c1 + [H] (hydrogen atom)", "bond_dissociation_enthalpy_ev": 3.432}
{"bond": "C-N", "radicals_formed": "[CH2]C(=O)OC + CSc1cccc([NH])c1", "bond_dissociation_enthalpy_ev": 3.005}
{"bond": "C-S", "radicals_formed": "COC(=O)CNc1cccc([S])c1 + [CH3] (methyl radical)", "bond_dissociation_enthalpy_ev": 2.893}

## COC(=O)CNc1ccccc1

{"bond": "C-H", "radicals_formed": "COC(=O)CNc1cc[c]cc1 + [H] (hydrogen atom)", "bond_dissociation_enthalpy_ev": 4.932}
{"bond": "C-H", "radicals_formed": "COC(=O)CNc1[c]cccc1 + [H] (hydrogen atom)", "bond_dissociation_enthalpy_ev": 4.887}
{"bond": "C-H", "radicals_formed": "COC(=O)CNc1c[c]ccc1 + [H] (hydrogen atom)", "bond_dissociation_enthalpy_ev": 4.871}
{"bond": "C-O", "radicals_formed": "C[O] (methoxy radical) + O=[C]CNc1ccccc1", "bond_dissociation_enthalpy_ev": 4.419}
{"bond": "C-N", "radicals_formed": "COC(=O)C[NH] + [c]1ccccc1 (phenyl radical)", "bond_dissociation_enthalpy_ev": 4.366}
{"bond": "C-H", "radicals_formed": "[CH2]OC(=O)CNc1ccccc1 + [H] (hydrogen atom)", "bond_dissociation_enthalpy_ev": 4.329}
{"bond": "N-H", "radicals_formed": "COC(=O)C[N]c1ccccc1 + [H] (hydrogen atom)", "bond_dissociation_enthalpy_ev": 3.983}
{"bond": "C-C", "radicals_formed": "CO[C]=O + [CH2]Nc1ccccc1", "bond_dissociation_enthalpy_ev": 3.679}
{"bond": "C-H", "radicals_formed": "COC(=O)[CH]Nc1ccccc1 + [H] (hydrogen atom)", "bond_dissociation_enthalpy_ev": 3.424}
{"bond": "C-N", "radicals_formed": "[CH2]C(=O)OC + [NH]c1ccccc1", "bond_dissociation_enthalpy_ev": 3.011}

## COC(=O)c1cccc(NCC#N)c1

{"bond": "C-H", "radicals_formed": "COC(=O)c1[c]ccc(NCC#N)c1 + [H] (hydrogen atom)", "bond_dissociation_enthalpy_ev": 4.978}
{"bond": "C-H", "radicals_formed": "COC(=O)c1[c]c(NCC#N)ccc1 + [H] (hydrogen atom)", "bond_dissociation_enthalpy_ev": 4.964}
{"bond": "C-H", "radicals_formed": "COC(=O)c1c[c]cc(NCC#N)c1 + [H] (hydrogen atom)", "bond_dissociation_enthalpy_ev": 4.901}
{"bond": "C-H", "radicals_formed": "COC(=O)c1cc[c]c(NCC#N)c1 + [H] (hydrogen atom)", "bond_dissociation_enthalpy_ev": 4.879}
{"bond": "C-C", "radicals_formed": "[CH2]Nc1cccc(C(=O)OC)c1 + [C]#N", "bond_dissociation_enthalpy_ev": 4.698}
{"bond": "C-C", "radicals_formed": "CO[C]=O + N#CCNc1c[c]ccc1", "bond_dissociation_enthalpy_ev": 4.677}
{"bond": "C-N", "radicals_formed": "COC(=O)c1c[c]ccc1 + N#CC[NH]", "bond_dissociation_enthalpy_ev": 4.405}
{"bond": "C-O", "radicals_formed": "C[O] (methoxy radical) + N#CCNc1cccc([C]=O)c1", "bond_dissociation_enthalpy_ev": 4.370}
{"bond": "C-H", "radicals_formed": "[CH2]OC(=O)c1cccc(NCC#N)c1 + [H] (hydrogen atom)", "bond_dissociation_enthalpy_ev": 4.300}
{"bond": "N-H", "radicals_formed": "COC(=O)c1cccc([N]CC#N)c1 + [H] (hydrogen atom)", "bond_dissociation_enthalpy_ev": 3.887}
{"bond": "C-O", "radicals_formed": "[CH3] (methyl radical) + N#CCNc1cccc(C([O])=O)c1", "bond_dissociation_enthalpy_ev": 3.809}
{"bond": "C-H", "radicals_formed": "COC(=O)c1cccc(N[CH]C#N)c1 + [H] (hydrogen atom)", "bond_dissociation_enthalpy_ev": 3.551}
{"bond": "C-N", "radicals_formed": "COC(=O)c1cccc([NH])c1 + [CH2]C#N", "bond_dissociation_enthalpy_ev": 2.773}

## COC(=O)c1cccc(NCC(C)(C)C)c1

{"bond": "C-H", "radicals_formed": "COC(=O)c1[c]ccc(NCC(C)(C)C)c1 + [H] (hydrogen atom)", "bond_dissociation_enthalpy_ev": 4.973}
{"bond": "C-H", "radicals_formed": "COC(=O)c1[c]c(NCC(C)(C)C)ccc1 + [H] (hydrogen atom)", "bond_dissociation_enthalpy_ev": 4.904}
{"bond": "C-H", "radicals_formed": "COC(=O)c1c[c]cc(NCC(C)(C)C)c1 + [H] (hydrogen atom)", "bond_dissociation_enthalpy_ev": 4.877}
{"bond": "C-H", "radicals_formed": "COC(=O)c1cc[c]c(NCC(C)(C)C)c1 + [H] (hydrogen atom)", "bond_dissociation_enthalpy_ev": 4.869}
{"bond": "C-C", "radicals_formed": "CO[C]=O + CC(C)(C)CNc1c[c]ccc1", "bond_dissociation_enthalpy_ev": 4.673}
{"bond": "C-H", "radicals_formed": "[CH2]C(C)(C)CNc1cccc(C(=O)OC)c1 + [H] (hydrogen atom)", "bond_dissociation_enthalpy_ev": 4.392}
{"bond": "C-N", "radicals_formed": "COC(=O)c1c[c]ccc1 + CC(C)(C)C[NH]", "bond_dissociation_enthalpy_ev": 4.337}
{"bond": "C-O", "radicals_formed": "C[O] (methoxy radical) + CC(C)(C)CNc1cccc([C]=O)c1", "bond_dissociation_enthalpy_ev": 4.337}
{"bond": "C-H", "radicals_formed": "[CH2]OC(=O)c1cccc(NCC(C)(C)C)c1 + [H] (hydrogen atom)", "bond_dissociation_enthalpy_ev": 4.284}
{"bond": "C-H", "radicals_formed": "COC(=O)c1cccc(N[CH]C(C)(C)C)c1 + [H] (hydrogen atom)", "bond_dissociation_enthalpy_ev": 3.954}
{"bond": "N-H", "radicals_formed": "COC(=O)c1cccc([N]CC(C)(C)C)c1 + [H] (hydrogen atom)", "bond_dissociation_enthalpy_ev": 3.799}
{"bond": "C-C", "radicals_formed": "COC(=O)c1cccc(NC[C](C)C)c1 + [CH3] (methyl radical)", "bond_dissociation_enthalpy_ev": 3.794}
{"bond": "C-O", "radicals_formed": "[CH3] (methyl radical) + CC(C)(C)CNc1cccc(C([O])=O)c1", "bond_dissociation_enthalpy_ev": 3.764}
{"bond": "C-C", "radicals_formed": "[CH2]Nc1cccc(C(=O)OC)c1 + C[C](C)C (tert-butyl radical)", "bond_dissociation_enthalpy_ev": 3.381}
{"bond": "C-N", "radicals_formed": "COC(=O)c1cccc([NH])c1 + [CH2]C(C)(C)C", "bond_dissociation_enthalpy_ev": 3.230}

## COC(=O)c1cccc(NCC=O)c1

{"bond": "C-H", "radicals_formed": "COC(=O)c1[c]c(NCC=O)ccc1 + [H] (hydrogen atom)", "bond_dissociation_enthalpy_ev": 4.978}
{"bond": "C-H", "radicals_formed": "COC(=O)c1[c]ccc(NCC=O)c1 + [H] (hydrogen atom)", "bond_dissociation_enthalpy_ev": 4.976}
{"bond": "C-H", "radicals_formed": "COC(=O)c1cc[c]c(NCC=O)c1 + [H] (hydrogen atom)", "bond_dissociation_enthalpy_ev": 4.914}
{"bond": "C-H", "radicals_formed": "COC(=O)c1c[c]cc(NCC=O)c1 + [H] (hydrogen atom)", "bond_dissociation_enthalpy_ev": 4.890}
{"bond": "C-C", "radicals_formed": "CO[C]=O + O=CCNc1c[c]ccc1", "bond_dissociation_enthalpy_ev": 4.689}
{"bond": "C-N", "radicals_formed": "COC(=O)c1c[c]ccc1 + [NH]CC=O", "bond_dissociation_enthalpy_ev": 4.429}
{"bond": "C-O", "radicals_formed": "C[O] (methoxy radical) + O=[C]c1cccc(NCC=O)c1", "bond_dissociation_enthalpy_ev": 4.354}
{"bond": "C-H", "radicals_formed": "[CH2]OC(=O)c1cccc(NCC=O)c1 + [H] (hydrogen atom)", "bond_dissociation_enthalpy_ev": 4.294}
{"bond": "C-H", "radicals_formed": "COC(=O)c1cccc(NC[C]=O)c1 + [H] (hydrogen atom)", "bond_dissociation_enthalpy_ev": 3.968}
{"bond": "N-H", "radicals_formed": "COC(=O)c1cccc([N]CC=O)c1 + [H] (hydrogen atom)", "bond_dissociation_enthalpy_ev": 3.961}
{"bond": "C-O", "radicals_formed": "[CH3] (methyl radical) + [O]C(=O)c1cccc(NCC=O)c1", "bond_dissociation_enthalpy_ev": 3.787}
{"bond": "C-C", "radicals_formed": "[CH2]Nc1cccc(C(=O)OC)c1 + [CH]=O (formyl radical)", "bond_dissociation_enthalpy_ev": 3.272}
{"bond": "C-H", "radicals_formed": "COC(=O)c1cccc(N[CH]C=O)c1 + [H] (hydrogen atom)", "bond_dissociation_enthalpy_ev": 3.243}
{"bond": "C-N", "radicals_formed": "COC(=O)c1cccc([NH])c1 + [CH2]C=O", "bond_dissociation_enthalpy_ev": 2.945}

## COC(=O)c1cccc(NCCN)c1

{"bond": "C-H", "radicals_formed": "COC(=O)c1[c]ccc(NCCN)c1 + [H] (hydrogen atom)", "bond_dissociation_enthalpy_ev": 4.970}
{"bond": "C-H", "radicals_formed": "COC(=O)c1[c]c(NCCN)ccc1 + [H] (hydrogen atom)", "bond_dissociation_enthalpy_ev": 4.935}
{"bond": "C-H", "radicals_formed": "COC(=O)c1cc[c]c(NCCN)c1 + [H] (hydrogen atom)", "bond_dissociation_enthalpy_ev": 4.899}
{"bond": "C-H", "radicals_formed": "COC(=O)c1c[c]cc(NCCN)c1 + [H] (hydrogen atom)", "bond_dissociation_enthalpy_ev": 4.880}
{"bond": "C-C", "radicals_formed": "CO[C]=O + NCCNc1c[c]ccc1", "bond_dissociation_enthalpy_ev": 4.683}
{"bond": "C-N", "radicals_formed": "COC(=O)c1c[c]ccc1 + [NH]CCN", "bond_dissociation_enthalpy_ev": 4.427}
{"bond": "N-H", "radicals_formed": "COC(=O)c1cccc(NCC[NH])c1 + [H] (hydrogen atom)", "bond_dissociation_enthalpy_ev": 4.353}
{"bond": "C-O", "radicals_formed": "C[O] (methoxy radical) + NCCNc1cccc([C]=O)c1", "bond_dissociation_enthalpy_ev": 4.337}
{"bond": "C-H", "radicals_formed": "[CH2]OC(=O)c1cccc(NCCN)c1 + [H] (hydrogen atom)", "bond_dissociation_enthalpy_ev": 4.302}
{"bond": "C-H", "radicals_formed": "COC(=O)c1cccc(NC[CH]N)c1 + [H] (hydrogen atom)", "bond_dissociation_enthalpy_ev": 4.031}
{"bond": "C-H", "radicals_formed": "COC(=O)c1cccc(N[CH]CN)c1 + [H] (hydrogen atom)", "bond_dissociation_enthalpy_ev": 3.920}
{"bond": "N-H", "radicals_formed": "COC(=O)c1cccc([N]CCN)c1 + [H] (hydrogen atom)", "bond_dissociation_enthalpy_ev": 3.899}
{"bond": "C-N", "radicals_formed": "[CH2]CNc1cccc(C(=O)OC)c1 + [NH2] (amino radical)", "bond_dissociation_enthalpy_ev": 3.815}
{"bond": "C-O", "radicals_formed": "[CH3] (methyl radical) + NCCNc1cccc(C([O])=O)c1", "bond_dissociation_enthalpy_ev": 3.765}
{"bond": "C-N", "radicals_formed": "COC(=O)c1cccc([NH])c1 + [CH2]CN", "bond_dissociation_enthalpy_ev": 3.323}
{"bond": "C-C", "radicals_formed": "[CH2]Nc1cccc(C(=O)OC)c1 + [CH2]N", "bond_dissociation_enthalpy_ev": 3.287}